Geometry and vibrations, calculated (gas phase, Å, at the energy minimum)

CSC/C=C/c1cccc(S(C)(=O)=O)c1, C11H14O2S2:

29
C11H14O2S2
C -0.51 -1.03 0.88
S 0.79 3.67 -0.88
H 0.69 -0.40 -3.57
C 0.52 0.04 -2.60
H -0.36 -0.58 1.86
C -1.08 -2.24 0.82
O 1.68 4.15 -1.90
H -1.10 4.13 -2.22
H -1.52 3.94 -0.48
H -0.70 5.43 -1.05
H -0.02 -1.82 -1.70
S -0.39 -4.52 2.17
C 0.74 1.40 -2.41
H 1.93 -4.51 2.60
H 1.13 -3.20 3.49
H -1.26 -2.72 -0.14
C 0.54 1.94 -1.15
C 1.18 -3.72 2.53
H 0.02 1.59 0.90
C 0.11 -0.76 -1.54
H 1.46 -3.03 1.74
C -0.09 -0.22 -0.26
C 0.14 1.15 -0.08
H 1.08 2.04 -3.22
O 1.08 3.87 0.50
H -1.36 -2.46 2.93
C -0.81 4.36 -1.20
H -2.45 -3.43 1.95
C -1.44 -3.05 2.02

Harmonic vibrations (cm^-1): 18, 29, 52, 69, 82, 114, 124, 168, 190, 216, 244, 259, 269, 282, 316, 333, 355, 404, 434, 484, 496, 539, 587, 623, 693, 704, 717, 754, 782, 808, 842, 868, 913, 933, 944, 975, 978, 979, 988, 1004, 1006, 1014, 1086, 1106, 1122, 1185, 1186, 1190, 1242, 1254, 1313, 1325, 1340, 1351, 1351, 1357, 1379, 1450, 1459, 1463, 1468, 1475, 1492, 1516, 1620, 1643, 1700, 3044, 3050, 3059, 3108, 3132, 3141, 3149, 3163, 3166, 3176, 3188, 3190, 3202, 3214
Zero-point energy: 602.0 kJ/mol
Entropy at 298.15 K (vibrations below 60 cm^-1 counted as 60): 538.4 J/(mol K)
Rotational constants (GHz): 1.227, 0.171, 0.163

CSC/C=C\c1cccc(S(C)(=O)=O)c1, C11H14O2S2:

29
C11H14O2S2
O 1.84 1.84 -3.10
H -1.24 3.40 0.44
C -0.13 0.49 -4.12
H 1.73 -0.11 4.38
S 1.60 -2.12 3.15
H -0.77 -0.36 -3.90
C -0.30 -0.19 -0.66
C 1.28 -0.37 3.42
C -1.06 -0.00 0.50
C -1.41 1.30 0.87
H 1.15 -1.60 0.86
C -0.74 -2.15 1.76
H -0.04 -1.18 -0.99
H 0.98 -3.32 1.23
H -2.01 1.46 1.75
H 0.17 3.05 -1.59
H -0.70 1.41 -4.18
H 0.42 0.32 -5.04
C -0.98 2.40 0.13
C 0.73 -2.31 1.57
S 1.08 0.65 -2.85
H 1.74 0.23 2.64
C 0.12 0.91 -1.39
H 0.21 -0.17 3.46
H -1.20 -2.91 2.39
H -2.53 -1.11 1.66
C -0.20 2.21 -1.01
C -1.50 -1.14 1.34
O 1.74 -0.62 -2.71

Harmonic vibrations (cm^-1): 24, 29, 35, 65, 105, 117, 127, 176, 197, 220, 233, 263, 285, 296, 316, 324, 409, 436, 448, 484, 516, 540, 574, 657, 692, 701, 714, 744, 775, 789, 828, 877, 897, 943, 948, 975, 977, 979, 989, 1004, 1006, 1014, 1041, 1105, 1117, 1180, 1186, 1194, 1228, 1257, 1278, 1307, 1338, 1351, 1356, 1378, 1430, 1452, 1460, 1463, 1468, 1475, 1490, 1511, 1617, 1643, 1686, 3040, 3059, 3072, 3126, 3132, 3146, 3149, 3166, 3171, 3176, 3178, 3199, 3203, 3213
Zero-point energy: 602.7 kJ/mol
Entropy at 298.15 K (vibrations below 60 cm^-1 counted as 60): 532.2 J/(mol K)
Rotational constants (GHz): 0.795, 0.266, 0.239

Cc1ccc(CC(=N)CN)cc1, C10H14N2:

26
C10H14N2
H -2.14 -0.16 -0.66
C -1.47 0.50 -0.13
H 1.49 -3.74 0.40
C 0.72 -2.01 -0.56
H 0.06 -4.03 -0.54
H -0.50 4.65 -0.42
C 1.01 -3.49 -0.55
H -1.10 -2.07 0.54
H 0.93 -0.31 -1.35
N 1.83 -4.00 -1.63
H 2.69 -3.47 -1.66
H 0.91 2.85 1.77
H -0.63 4.72 1.33
H -2.50 2.27 -0.73
H 0.32 -1.83 1.53
C 0.45 0.82 1.27
N 1.21 -1.28 -1.48
C -0.82 2.74 0.51
C -0.15 -1.53 0.59
H -2.08 4.48 0.35
C -0.41 -0.05 0.59
H 1.28 0.42 1.84
H 1.37 -3.78 -2.51
C -1.67 1.87 -0.17
C 0.24 2.20 1.23
C -1.02 4.23 0.44

Harmonic vibrations (cm^-1): 16, 27, 35, 60, 62, 167, 178, 239, 281, 324, 358, 374, 413, 442, 496, 524, 651, 652, 729, 764, 778, 819, 847, 854, 882, 945, 962, 967, 984, 989, 1016, 1033, 1042, 1066, 1130, 1153, 1169, 1203, 1227, 1232, 1246, 1294, 1326, 1349, 1358, 1402, 1418, 1424, 1444, 1469, 1479, 1497, 1502, 1558, 1624, 1667, 1681, 1709, 3025, 3032, 3040, 3062, 3072, 3107, 3129, 3166, 3167, 3182, 3185, 3438, 3502, 3572
Zero-point energy: 587.4 kJ/mol
Entropy at 298.15 K (vibrations below 60 cm^-1 counted as 60): 471.0 J/(mol K)
Rotational constants (GHz): 2.897, 0.392, 0.389

CO[C@H](Cc1nnn[nH]1)c1ccccc1NC(=O)Nc1ccn[nH]1, C14H16N8O2:

40
C14H16N8O2
H -1.78 -0.16 0.09
H 3.03 -3.75 -0.75
C 2.32 -1.01 1.12
C -0.79 2.97 1.36
C -0.14 0.68 1.96
H 1.13 -2.86 -2.05
C 2.96 -2.18 0.72
N 0.06 4.01 1.53
N -1.87 -4.37 0.37
H 1.51 0.61 -2.63
N -1.37 -3.86 1.45
C -1.54 3.25 0.24
H 3.78 -2.57 1.30
C 1.25 -0.52 0.38
C 0.50 0.91 -2.90
C -1.05 4.50 -0.20
H 2.64 -0.49 2.00
C -1.72 -2.28 -0.01
N -2.10 -3.41 -0.56
H -0.86 -1.91 1.91
O -0.25 -0.28 2.71
N -1.27 -2.54 1.23
N -0.77 1.87 2.23
C 0.81 -1.18 -0.77
H -2.58 -0.86 -1.31
H -1.36 5.09 -1.04
N -0.08 4.96 0.59
C 1.47 -2.33 -1.17
H 0.31 1.31 0.08
C -1.71 -0.95 -0.66
H -2.30 2.64 -0.20
H 0.75 4.12 2.25
H 0.20 0.39 -3.81
H 0.47 1.98 -3.07
O -0.42 0.64 -1.85
N 0.60 0.67 0.81
H -0.53 -1.34 -2.41
C 2.54 -2.84 -0.43
H -1.42 1.83 3.00
C -0.44 -0.74 -1.50

Harmonic vibrations (cm^-1): 17, 26, 39, 53, 65, 72, 79, 88, 94, 111, 132, 148, 182, 200, 218, 256, 266, 326, 343, 355, 380, 403, 423, 439, 452, 457, 509, 526, 552, 582, 589, 632, 656, 686, 701, 713, 729, 743, 767, 775, 787, 799, 814, 831, 837, 884, 899, 910, 929, 965, 969, 1001, 1004, 1009, 1023, 1049, 1050, 1072, 1074, 1078, 1100, 1116, 1129, 1139, 1140, 1176, 1178, 1188, 1219, 1236, 1258, 1266, 1273, 1296, 1303, 1312, 1320, 1346, 1360, 1362, 1394, 1412, 1425, 1464, 1475, 1479, 1487, 1491, 1494, 1500, 1518, 1522, 1556, 1603, 1626, 1637, 1659, 1741, 3012, 3017, 3077, 3082, 3135, 3146, 3178, 3193, 3205, 3214, 3257, 3276, 3420, 3539, 3629, 3665
Zero-point energy: 825.5 kJ/mol
Entropy at 298.15 K (vibrations below 60 cm^-1 counted as 60): 634.2 J/(mol K)
Rotational constants (GHz): 0.396, 0.175, 0.171